Calculated positions (Å), relaxed molecules. Atoms in the order of the SMILES, hydrogens last

O[C@H]1CC[C@@H](c2ccncc2)C1

atom,x (Å),y (Å),z (Å)
O1,-1.233,-0.913,-2.164
C2,-1.216,-1.817,-1.057
C3,0.162,-2.447,-0.888
C4,0.995,-1.291,-0.340
C5,0.051,-0.589,0.664
C6,0.299,0.892,0.746
C7,0.005,1.735,-0.326
C8,0.271,3.091,-0.213
N9,0.804,3.663,0.874
C10,1.084,2.851,1.894
C11,0.852,1.479,1.878
C12,-1.382,-0.973,0.200
H13,-1.067,-1.417,-2.964
H14,-2.012,-2.555,-1.171
H15,0.551,-2.865,-1.818
H16,0.097,-3.256,-0.157
H17,1.239,-0.603,-1.149
H18,1.926,-1.607,0.126
H19,0.222,-1.011,1.656
H20,-0.431,1.338,-1.234
H21,0.046,3.759,-1.034
H22,1.516,3.319,2.769
H23,1.102,0.879,2.744
H24,-2.001,-0.104,-0.011
H25,-1.881,-1.557,0.972

C5 [C@@H]: H19, C6, C12 clockwise seen from C4

C=CC[C@H](OC(C)=O)c1ccc(OC)cc1

atom,x (Å),y (Å),z (Å)
C1,-2.652,2.732,2.797
C2,-1.418,2.305,2.541
C3,-0.930,1.932,1.176
C4,-0.486,0.478,1.089
O5,0.649,0.361,1.983
C6,0.915,-0.884,2.428
C7,2.154,-0.894,3.272
O8,0.239,-1.845,2.169
C9,-0.105,0.051,-0.299
C10,-0.732,-1.032,-0.897
C11,-0.408,-1.435,-2.192
C12,0.573,-0.747,-2.896
O13,0.972,-1.051,-4.159
C14,0.332,-2.147,-4.784
C15,1.225,0.336,-2.300
C16,0.886,0.728,-1.019
H17,-3.383,2.846,2.006
H18,-2.965,2.983,3.801
H19,-0.709,2.201,3.353
H20,-1.718,2.090,0.439
H21,-0.085,2.565,0.892
H22,-1.273,-0.176,1.463
H23,3.013,-0.656,2.648
H24,2.280,-1.877,3.712
H25,2.086,-0.134,4.048
H26,-1.476,-1.585,-0.341
H27,-0.915,-2.285,-2.623
H28,0.767,-2.222,-5.775
H29,0.513,-3.074,-4.236
H30,-0.743,-1.981,-4.869
H31,1.988,0.854,-2.862
H32,1.405,1.563,-0.568

C4 [C@H]: H22, O5, C9 anticlockwise seen from C3